Calculated reaction enthalpies from bond strengths (isolated molecules, 298.15 K, bond dissociation enthalpies in kcal/mol, from a machine-learned potential, ±0.5 kcal/mol)

CCNCNC(C)=O + Br → CBr + CCNCNC=O: ΔH 11.2 kcal/mol
  broken: C-C in CCNCNC(C)=O 87.9, Br-H in Br 87.2
  formed: C-Br in CBr 70.2, C-H in CCNCNC=O 93.7

CCNC[N+](=O)[O-] + S → O=[N+]([O-])CNCS + C: ΔH 2.1 kcal/mol
  broken: C-C in CCNC[N+](=O)[O-] 85.2, S-H in S 90.9
  formed: C-S in O=[N+]([O-])CNCS 69.3, C-H in C 104.7